# Calculated heats of reaction (gas phase, 298.15 K, ±0.5 to 1.1 kcal/mol)

reaction,type,reaction enthalpy (kcal/mol)
CC(C)(C)c1cccc2c(Cl)c(C(F)(F)F)[nH]c12 + Cl (hydrogen chloride) = CC(C)(C)c1cccc2cc(C(F)(F)F)[nH]c12 + ClCl (chlorine),reverse of the chlorination of the aromatic ring,25.6
CC(C)(CCl)c1cccc2cc(C(F)(F)F)[nH]c12 + Cl (hydrogen chloride) = CC(C)(C)c1cccc2cc(C(F)(F)F)[nH]c12 + ClCl (chlorine),reverse of the chlorination of a saturated carbon,27.5
CC(C)C (isobutane) + Cc1cccc2cc(C(F)(F)F)[nH]c12 = CC(C)(C)c1cccc2cc(C(F)(F)F)[nH]c12 + C (methane),reverse of the exchange of groups with methane,-1.7
CC (ethane) + CC(C)c1cccc2cc(C(F)(F)F)[nH]c12 = CC(C)(C)c1cccc2cc(C(F)(F)F)[nH]c12 + C (methane),reverse of the exchange of groups with methane,-3.4
COC(Cc1sccc1Cl)=NCCc1ccccc1 + Cl (hydrogen chloride) = COC(Cc1cccs1)=NCCc1ccccc1 + ClCl (chlorine),reverse of the chlorination of the aromatic ring,28.3
COC(Cc1sccc1[N+](=O)[O-])=NCCc1ccccc1 + O (water) = COC(Cc1cccs1)=NCCc1ccccc1 + O[N+](=O)[O-] (nitric acid),reverse of the nitration of the aromatic ring with nitric acid,28.0
COC(Cc1cccs1)NCCc1ccccc1 = COC(Cc1cccs1)=NCCc1ccccc1 + [H][H] (hydrogen),reverse of the hydrogenation of the C=N bond,10.7
COC(C)=NCCc1ccccc1 + Cc1cccs1 (2-methylthiophene) = COC(Cc1cccs1)=NCCc1ccccc1 + C (methane),reverse of the exchange of groups with methane,-2.3
ON1C=CNC(Br)C1 = ON1C=CNC=C1 + Br (hydrogen bromide),reverse of the addition of hydrogen bromide to the C=C bond,15.5
ON1C=CNC(Br)C1Br = ON1C=CNC=C1 + BrBr (bromine),reverse of the addition of bromine to the C=C bond,30.6
OC1CN(O)C=CN1 = ON1C=CNC=C1 + O (water),reverse of the addition of water to the C=C bond,12.3
OC1CNC=CN1O = ON1C=CNC=C1 + O (water),reverse of the addition of water to the C=C bond,12.2
Cc1ccc([N+](=O)[O-])c(C(=O)Cc2ccccc2)c1 + O (water) = Cc1cccc(C(=O)Cc2ccccc2)c1 + O[N+](=O)[O-] (nitric acid),reverse of the nitration of the aromatic ring with nitric acid,26.9
CN=C(Cc1ccccc1)c1cccc(C)c1 + O (water) = Cc1cccc(C(=O)Cc2ccccc2)c1 + CN (methylamine),reverse of the imine formation with methylamine,0.2
Cc1cccc(C(O)Cc2ccccc2)c1 = Cc1cccc(C(=O)Cc2ccccc2)c1 + [H][H] (hydrogen),reverse of the hydrogenation of the C=O bond,14.1
CCc1ccccc1 (ethylbenzene) + Cc1cccc(C=O)c1 = Cc1cccc(C(=O)Cc2ccccc2)c1 + C (methane),reverse of the exchange of groups with methane,-8.0
COC(=O)C1CCN(OC(C)=O)C1Cl + Cl (hydrogen chloride) = COC(=O)C1CCN(OC(C)=O)C1 + ClCl (chlorine),reverse of the chlorination of a saturated carbon,32.3
CC (ethane) + COC(=O)C1CCN(OC=O)C1 = COC(=O)C1CCN(OC(C)=O)C1 + C (methane),reverse of the exchange of groups with methane,-8.7
CC(=O)ON1CCC(C(=O)OCCl)C1 + Cl (hydrogen chloride) = COC(=O)C1CCN(OC(C)=O)C1 + ClCl (chlorine),reverse of the chlorination of a saturated carbon,28.4
CC(=O)ON1CCC(C(=O)O)C1 + CO (methanol) = COC(=O)C1CCN(OC(C)=O)C1 + O (water),reverse of the hydrolysis of the C(=O)-O bond,-4.6
O=S(=O)(Nc1coc(Br)n1)c1cncc(Cl)n1 + Cl (hydrogen chloride) = O=S(=O)(Nc1coc(Br)n1)c1cnccn1 + ClCl (chlorine),reverse of the chlorination of the aromatic ring,28.9
O=S(=O)(Nc1coc(Cl)n1)c1cnccn1 + Br (hydrogen bromide) = O=S(=O)(Nc1coc(Br)n1)c1cnccn1 + Cl (hydrogen chloride),reverse of the exchange of bromine for chlorine,-0.5
O=[N+]([O-])c1cnc(S(=O)(=O)Nc2coc(Br)n2)cn1 + O (water) = O=S(=O)(Nc1coc(Br)n1)c1cnccn1 + O[N+](=O)[O-] (nitric acid),reverse of the nitration of the aromatic ring with nitric acid,23.9
O=[N+]([O-])c1oc(Br)nc1NS(=O)(=O)c1cnccn1 + O (water) = O=S(=O)(Nc1coc(Br)n1)c1cnccn1 + O[N+](=O)[O-] (nitric acid),reverse of the nitration of the aromatic ring with nitric acid,21.5